Vibrations, calculated (gas phase, harmonic):

O=S(=O)(Nc1ccncn1)c1ncc(Cl)cn1, C8H6ClN5O2S:

Harmonic vibrations (cm^-1): 17, 22, 34, 72, 134, 151, 175, 231, 266, 276, 306, 333, 368, 381, 407, 412, 488, 498, 538, 564, 595, 635, 640, 661, 695, 791, 793, 809, 854, 867, 951, 952, 986, 987, 1006, 1024, 1039, 1103, 1150, 1184, 1194, 1208, 1215, 1253, 1282, 1299, 1338, 1395, 1406, 1424, 1431, 1460, 1513, 1587, 1595, 1619, 1630, 3185, 3196, 3198, 3199, 3241, 3566
Zero-point energy: 95.5 kcal/mol
Entropy at 298.15 K (vibrations below 60 cm^-1 counted as 60): 501.3 J/(mol K)
Rotational constants (GHz): 0.547, 0.277, 0.216

COC(=O)c1cc(CO)cc(C(C)C)c1, C12H16O3:

Harmonic vibrations (cm^-1): 28, 30, 44, 79, 105, 128, 143, 161, 192, 210, 234, 244, 264, 294, 313, 323, 328, 354, 405, 460, 488, 522, 568, 594, 662, 718, 768, 787, 866, 903, 915, 932, 934, 949, 966, 975, 999, 1015, 1030, 1072, 1098, 1140, 1142, 1177, 1186, 1203, 1206, 1223, 1260, 1284, 1337, 1344, 1352, 1362, 1388, 1403, 1421, 1424, 1476, 1484, 1492, 1494, 1496, 1498, 1509, 1510, 1515, 1517, 1648, 1654, 1776, 3030, 3032, 3034, 3038, 3066, 3096, 3106, 3111, 3116, 3118, 3148, 3169, 3179, 3193, 3205, 3834
Zero-point energy: 163.7 kcal/mol
Entropy at 298.15 K (vibrations below 60 cm^-1 counted as 60): 530.3 J/(mol K)
Rotational constants (GHz): 0.619, 0.436, 0.275